Distorted molecules, calculated positions (Å) and forces (eV/Å, ±0.009). Atoms in the order of the SMILES, hydrogens last

# CC[C@@H](C#N)CC(C)=O

Energy above the relaxed shape: 6.643 eV

{"atoms": ["C", "C", "C", "C", "N", "C", "C", "C", "O", "H", "H", "H", "H", "H", "H", "H", "H", "H", "H", "H"],
 "positions": [[2.725, -0.308, 0.298], [1.49, 0.278, 0.215], [0.277, -0.654, 0.716], [0.544, -1.051, 2.042], [0.455, -1.242, 3.248], [-1.11, -0.12, 0.313], [-1.465, -0.137, -1.023], [-2.749, 0.703, -1.575], [-0.759, -0.472, -2.067], [3.633, 0.765, 0.082], [3.032, -0.326, 1.14], [3.038, -1.077, -0.429], [1.302, 1.355, 0.959], [1.366, 0.812, -0.846], [0.553, -1.506, -0.154], [-0.985, 0.891, 0.777], [-1.797, -0.635, 0.819], [-3.567, 0.282, -0.99], [-2.603, 1.819, -1.149], [-3.138, 0.65, -2.458]],
 "forces": [[4.173, 2.918, -10.028], [-6.683, 6.688, -0.269], [2.739, -1.732, -6.81], [-1.621, -1.146, 6.926], [0.843, 0.8, -5.746], [4.589, 2.035, 3.611], [0.191, 2.034, -11.416], [2.366, 1.217, 9.54], [-1.393, -0.059, 4.723], [-2.364, -2.916, -0.123], [3.833, -2.012, 10.851], [-0.42, 0.264, 0.659], [1.103, -2.973, -1.771], [-0.615, -1.736, 2.071], [-1.061, 1.134, 2.658], [-1.213, -0.214, -0.793], [-2.996, -1.789, 2.403], [-0.392, 0.38, 0.596], [-0.42, -2.457, -1.223], [-0.659, -0.437, -5.858]]}

# NC(=O)c1cc(CF)no1

Energy above the relaxed shape: 0.782 eV

{"atoms": ["N", "C", "O", "C", "C", "C", "C", "F", "N", "O", "H", "H", "H", "H", "H"],
 "positions": [[-0.27, -0.996, 2.947], [0.471, -0.16, 2.185], [1.394, 0.514, 2.596], [0.075, -0.106, 0.755], [0.582, 0.601, -0.28], [-0.228, 0.198, -1.376], [-0.165, 0.64, -2.796], [1.12, 0.459, -3.278], [-1.135, -0.678, -1.018], [-0.832, -0.78, 0.392], [-0.034, -1.091, 3.916], [-1.007, -1.548, 2.549], [1.409, 1.286, -0.262], [-0.402, 1.7, -2.884], [-0.855, 0.054, -3.397]],
 "forces": [[-0.032, -0.013, -0.081], [0.38, 0.231, 0.339], [-0.03, -0.03, 0.034], [6.243, 4.808, 1.805], [0.996, 1.07, -0.838], [0.477, 0.367, 0.107], [0.067, 0.051, -0.027], [-0.05, -0.006, -0.005], [0.673, 0.284, 1.229], [-8.724, -6.766, -2.46], [0.008, 0.013, -0.002], [0.014, 0.012, 0.009], [-0.006, 0.018, -0.082], [-0.01, -0.029, 0.015], [-0.003, -0.011, -0.042]]}

# Nc1ccc(/C=C/C=N\c2ccc(F)cc2)cc1

Energy above the relaxed shape: 6.236 eV

{"atoms": ["N", "C", "C", "C", "C", "C", "C", "C", "N", "C", "C", "C", "C", "F", "C", "C", "C", "C", "H", "H", "H", "H", "H", "H", "H", "H", "H", "H", "H", "H", "H"],
 "positions": [[4.723, -1.874, 2.572], [3.339, -1.417, 2.466], [3.047, -0.822, 1.184], [1.723, -0.508, 1.01], [0.631, -0.552, 1.977], [-0.62, -0.332, 1.599], [-1.187, 0.174, 0.652], [-2.542, 0.523, 0.547], [-3.389, 0.958, -0.625], [-2.652, 1.003, -1.831], [-2.568, 2.26, -2.422], [-2.078, 2.542, -3.595], [-1.558, 1.306, -4.33], [-1.088, 1.356, -5.505], [-1.463, 0.036, -3.624], [-2.197, -0.039, -2.425], [1.111, -1.156, 3.116], [2.324, -1.462, 3.523], [5.489, -1.33, 2.17], [4.974, -1.802, 3.51], [3.759, -0.534, 0.578], [1.371, -0.136, -0.049], [-1.267, -0.402, 2.678], [-0.608, 0.443, -0.176], [-3.362, 0.55, 1.408], [-3.022, 3.132, -1.89], [-2.113, 3.468, -4.233], [-1.212, -0.814, -4.075], [-2.278, -0.998, -1.877], [0.301, -1.355, 3.896], [2.682, -1.953, 4.43]],
 "forces": [[-1.512, 0.469, 0.145], [1.693, 1.326, -1.033], [-4.443, -1.859, 5.62], [-2.41, 1.958, -3.007], [8.784, -2.324, -2.155], [-2.633, -2.599, 12.012], [-4.064, 3.851, -7.782], [-7.83, 2.096, -2.603], [4.329, -1.805, 4.91], [-2.135, 3.904, 2.551], [-2.34, 2.687, 3.305], [2.695, -2.566, -6.604], [-0.939, -0.791, 5.779], [1.093, 0.703, -3.085], [-2.787, 5.713, 0.19], [2.752, -5.078, -1.309], [-6.051, 0.434, 3.496], [6.126, -1.694, -2.349], [-1.049, 0.135, -0.897], [0.352, -0.612, 2.192], [3.389, 0.798, -3.287], [1.042, -0.508, 1.999], [0.907, -0.219, -2.918], [0.712, 0.255, -1.594], [2.531, -0.437, -1.315], [0.319, -1.013, -0.099], [0.007, -0.87, 1.339], [1.418, -3.038, -2.007], [0.048, 0.442, -0.641], [0.869, 0.333, -0.839], [-0.873, 0.307, -0.016]]}